Calculated positions (Å), relaxed molecules. Atoms in the order of the SMILES, hydrogens last

CN(C)[C@@H]1C[C@@H]1P(C)C

Bonds of each atom but hydrogen, with their lengths:
C1: N2 1.45, H10 1.09, H11 1.09, H12 1.11
N2: C1 1.45, C3 1.44, C4 1.43
C3: N2 1.44, H13 1.09, H14 1.11, H15 1.09
C4: N2 1.43, C5 1.48, C6 1.50, H16 1.10
C5: C4 1.48, C6 1.52, H17 1.08, H18 1.08
C6: C4 1.50, C5 1.52, P7 1.83, H19 1.08
P7: C6 1.83, C8 1.84, C9 1.84
C8: P7 1.84, H20 1.08, H21 1.09, H22 1.09
C9: P7 1.84, H23 1.09, H24 1.09, H25 1.09

Positions:
C1 -2.58 -1.10 1.29
N2 -1.63 -0.47 0.39
C3 -2.14 -0.43 -0.96
C4 -0.36 -1.13 0.45
C5 0.55 -0.78 1.57
C6 0.90 -0.37 0.15
P7 0.91 1.41 -0.26
C8 2.59 1.80 0.39
C9 1.35 1.29 -2.04
H10 -3.52 -0.55 1.27
H11 -2.18 -1.09 2.30
H12 -2.79 -2.15 1.01
H13 -3.09 0.11 -0.98
H14 -2.32 -1.44 -1.38
H15 -1.44 0.09 -1.61
H16 -0.36 -2.18 0.12
H17 1.14 -1.55 2.04
H18 0.20 0.01 2.22
H19 1.68 -0.95 -0.32
H20 2.87 2.80 0.08
H21 3.34 1.09 0.03
H22 2.57 1.77 1.48
H23 2.20 0.63 -2.21
H24 0.50 0.92 -2.61
H25 1.59 2.28 -2.42

CS[C@@H](COC(C)=O)N=O

Bonds of each atom but hydrogen, with their lengths:
C1: S2 1.79, H11 1.09, H12 1.09, H13 1.09
S2: C1 1.79, C3 1.81
C3: S2 1.81, C4 1.51, N9 1.49, H14 1.09
C4: C3 1.51, O5 1.42, H15 1.09, H16 1.09
O5: C4 1.42, C6 1.35
C6: O5 1.35, C7 1.49, O8 1.21
C7: C6 1.49, H17 1.08, H18 1.09, H19 1.09
O8: C6 1.21
N9: C3 1.49, O10 1.21
O10: N9 1.21

C3 [C@@H]: H14, C4, N9 clockwise seen from S2

Positions:
C1 2.56 -1.68 2.14
S2 1.90 -0.03 1.90
C3 0.73 -0.38 0.57
C4 -0.14 0.83 0.34
O5 -1.03 0.47 -0.71
C6 -1.85 1.46 -1.12
C7 -2.75 1.00 -2.22
O8 -1.84 2.56 -0.62
N9 1.58 -0.60 -0.63
O10 1.73 -1.77 -0.90
H11 3.04 -2.05 1.24
H12 3.30 -1.60 2.93
H13 1.77 -2.37 2.45
H14 0.16 -1.28 0.78
H15 -0.70 1.09 1.24
H16 0.46 1.69 0.04
H17 -2.16 0.61 -3.04
H18 -3.39 0.20 -1.85
H19 -3.36 1.84 -2.56

C#C[C@@H]1COC(=O)[C@@H]1C#N

Bonds of each atom but hydrogen, with their lengths:
C1: C2 1.20, H11 1.07
C2: C1 1.20, C3 1.45
C3: C2 1.45, C4 1.54, C8 1.54, H12 1.09
C4: C3 1.54, O5 1.43, H13 1.09, H14 1.09
O5: C4 1.43, C6 1.35
C6: O5 1.35, O7 1.19, C8 1.54
O7: C6 1.19
C8: C3 1.54, C6 1.54, C9 1.46, H15 1.08
C9: C8 1.46, N10 1.15
N10: C9 1.15

Positions:
C1 0.02 -2.05 -2.02
C2 -0.25 -1.36 -1.07
C3 -0.57 -0.49 0.05
C4 -1.11 0.89 -0.36
O5 -0.91 1.71 0.79
C6 0.08 1.23 1.57
O7 0.46 1.75 2.57
C8 0.61 -0.08 0.95
C9 1.82 0.20 0.18
N10 2.76 0.44 -0.44
H11 0.27 -2.67 -2.85
H12 -1.31 -0.97 0.69
H13 -2.17 0.88 -0.60
H14 -0.54 1.29 -1.20
H15 0.83 -0.79 1.73

N#C[C@@](O)(C[C@@H]1CO1)C(N)=O

Bonds of each atom but hydrogen, with their lengths:
N1: C2 1.16
C2: N1 1.16, C3 1.48
C3: C2 1.48, O4 1.40, C5 1.54, C9 1.56
O4: C3 1.40, H12 0.97
C5: C3 1.54, C6 1.51, H13 1.09, H14 1.09
C6: C5 1.51, C7 1.46, O8 1.44, H15 1.08
C7: C6 1.46, O8 1.43, H16 1.08, H17 1.08
O8: C6 1.44, C7 1.43
C9: C3 1.56, N10 1.34, O11 1.22
N10: C9 1.34, H18 1.01, H19 1.01
O11: C9 1.22

Positions:
N1 0.78 -2.90 0.07
C2 0.83 -1.82 -0.34
C3 0.84 -0.43 -0.85
O4 1.30 -0.40 -2.17
C5 -0.59 0.15 -0.85
C6 -1.50 -0.33 0.25
C7 -2.47 0.57 0.86
O8 -1.28 0.21 1.57
C9 1.86 0.38 0.00
N10 1.49 0.73 1.24
O11 2.94 0.63 -0.50
H12 2.23 -0.12 -2.10
H13 -1.03 -0.15 -1.80
H14 -0.52 1.24 -0.84
H15 -1.71 -1.39 0.26
H16 -3.38 0.17 1.29
H17 -2.51 1.60 0.54
H18 0.54 0.61 1.57
H19 2.16 1.24 1.79

O=N[C@@H](CB(O)O)c1ccccc1

Bonds of each atom but hydrogen, with their lengths:
O1: N2 1.20
N2: O1 1.20, C3 1.51
C3: N2 1.51, C4 1.52, C8 1.49, H14 1.10
C4: C3 1.52, B5 1.59, H15 1.09, H16 1.10
B5: C4 1.59, O6 1.36, O7 1.36
O6: B5 1.36, H17 0.96
O7: B5 1.36, H18 0.96
C8: C3 1.49, C9 1.39, C13 1.40
C9: C8 1.39, C10 1.39, H19 1.08
C10: C9 1.39, C11 1.39, H20 1.09
C11: C10 1.39, C12 1.39, H21 1.08
C12: C11 1.39, C13 1.38, H22 1.08
C13: C8 1.40, C12 1.38, H23 1.08

C3 [C@@H]: H14, C4, C8 clockwise seen from N2

Positions:
O1 1.33 -3.11 1.23
N2 0.38 -2.39 1.11
C3 0.53 -1.36 0.02
C4 -0.49 -1.72 -1.05
B5 -0.55 -0.77 -2.32
O6 -0.95 -1.33 -3.49
O7 -0.25 0.56 -2.31
C8 0.33 -0.02 0.65
C9 1.36 0.92 0.66
C10 1.17 2.17 1.24
C11 -0.04 2.49 1.84
C12 -1.07 1.55 1.85
C13 -0.89 0.31 1.26
H14 1.55 -1.45 -0.37
H15 -0.31 -2.74 -1.40
H16 -1.49 -1.74 -0.60
H17 -0.99 -0.68 -4.20
H18 -0.01 0.90 -1.45
H19 2.31 0.67 0.20
H20 1.98 2.90 1.23
H21 -0.18 3.46 2.29
H22 -2.01 1.79 2.32
H23 -1.69 -0.42 1.28

C=CC[C@@](O)(CC(C)(C)C)OC

Bonds of each atom but hydrogen, with their lengths:
C1: C2 1.34, H13 1.08, H14 1.08
C2: C1 1.34, C3 1.49, H15 1.08
C3: C2 1.49, C4 1.53, H16 1.09, H17 1.08
C4: C3 1.53, O5 1.40, C6 1.53, O11 1.42
O5: C4 1.40, H18 0.96
C6: C4 1.53, C7 1.54, H19 1.10, H20 1.08
C7: C6 1.54, C8 1.53, C9 1.52, C10 1.53
C8: C7 1.53, H21 1.09, H22 1.08, H23 1.10
C9: C7 1.52, H24 1.09, H25 1.09, H26 1.08
C10: C7 1.53, H27 1.10, H28 1.09, H29 1.09
O11: C4 1.42, C12 1.42
C12: O11 1.42, H30 1.08, H31 1.09, H32 1.10

Positions:
C1 -0.65 -1.93 3.56
C2 -0.69 -0.79 2.86
C3 -0.77 -0.74 1.37
C4 0.57 -0.32 0.76
O5 1.59 -1.18 1.20
C6 0.64 -0.42 -0.77
C7 -0.39 0.28 -1.68
C8 -1.70 -0.51 -1.75
C9 -0.69 1.72 -1.28
C10 0.22 0.29 -3.08
O11 0.78 1.00 1.25
C12 2.04 1.57 0.95
H13 -0.58 -1.92 4.64
H14 -0.70 -2.89 3.07
H15 -0.64 0.16 3.38
H16 -1.53 -0.02 1.07
H17 -1.04 -1.71 0.97
H18 1.46 -1.31 2.14
H19 1.64 -0.06 -1.04
H20 0.64 -1.48 -1.00
H21 -1.52 -1.55 -2.03
H22 -2.25 -0.50 -0.82
H23 -2.35 -0.07 -2.52
H24 -1.36 2.17 -2.01
H25 0.22 2.32 -1.25
H26 -1.15 1.79 -0.30
H27 0.46 -0.73 -3.41
H28 -0.48 0.72 -3.80
H29 1.14 0.87 -3.11
H30 2.85 0.89 1.17
H31 2.12 2.46 1.57
H32 2.11 1.88 -0.10